Conformers, calculated (isolated molecules, atoms numbered as in the SMILES, hydrogens last, from a machine-learned potential, ±0.4 kJ/mol):

Cc1ccc([C@@H]2CC(=O)NC2=O)cc1

conformer	shape	energy above the lowest (kJ/mol)
1	C4-C5-C6-C7 -133°	0.0
2	C4-C5-C6-C7 -117°	0.5
3	C4-C5-C6-C7 133°	3.5

NCC/N=C/B(O)O

conformer	shape	energy above the lowest (kJ/mol)
1	H9-N1-C2-C3 67°; N1-C2-C3-N4 -65°; C2-C3-N4-C5 118°; N4-C5-B6-O7 179°; C5-B6-O7-H16 180°; hydrogen bond O8-H···N4 2.27 Å	0.0
2	H9-N1-C2-C3 -59°; N1-C2-C3-N4 64°; C2-C3-N4-C5 -116°; N4-C5-B6-O7 -180°; C5-B6-O7-H16 180°; hydrogen bond O8-H···N4 2.28 Å	0.7
3	H9-N1-C2-C3 -178°; N1-C2-C3-N4 65°; C2-C3-N4-C5 127°; N4-C5-B6-O7 179°; C5-B6-O7-H16 180°; hydrogen bond O8-H···N4 2.30 Å	2.2
4	H9-N1-C2-C3 162°; N1-C2-C3-N4 -71°; C2-C3-N4-C5 102°; N4-C5-B6-O7 179°; C5-B6-O7-H16 -1°; hydrogen bond O8-H···N4 2.26 Å	15.8

C1C[C@@H]2CN[C@@H]3CSCO[C@@]23CS1

conformer	shape	energy above the lowest (kJ/mol)
1	differs in other angles	0.0
2	differs in other angles	3.7
3	differs in other angles	9.9
4	differs in other angles	19.5

C1C[C@@H]2CN[C@H]3CSCO[C@]23CS1

conformer	shape	energy above the lowest (kJ/mol)
1	differs in other angles	0.0
2	differs in other angles	4.2

COc1c2c(cc3c1[C@@H](O)C[C@@H]3O)S[C@@H](/C=N/O)C2

conformer	shape	energy above the lowest (kJ/mol)
1	C1-O2-C3-C4 -91°; C8-C9-O10-H25 -58°; C11-C12-O13-H29 -63°; S14-C15-C16-N17 -116°; C16-N17-O18-H32 -179°	0.0
2	C1-O2-C3-C4 99°; C8-C9-O10-H25 47°; C11-C12-O13-H29 -62°; S14-C15-C16-N17 -116°; C16-N17-O18-H32 -180°	1.0
3	C1-O2-C3-C4 -91°; C8-C9-O10-H25 -58°; C11-C12-O13-H29 78°; S14-C15-C16-N17 -116°; C16-N17-O18-H32 -179°	1.9
4	C1-O2-C3-C4 90°; C8-C9-O10-H25 180°; C11-C12-O13-H29 -64°; S14-C15-C16-N17 125°; C16-N17-O18-H32 180°	5.7
5	C1-O2-C3-C4 88°; C8-C9-O10-H25 -177°; C11-C12-O13-H29 78°; S14-C15-C16-N17 125°; C16-N17-O18-H32 -180°	9.2

COc1c2c(cc3c1[C@@H](O)C[C@@H]3O)S[C@H](/C=N/O)C2

conformer	shape	energy above the lowest (kJ/mol)
1	C1-O2-C3-C4 73°; C8-C9-O10-H25 -69°; C11-C12-O13-H29 -164°; S14-C15-C16-N17 119°; C16-N17-O18-H32 179°	0.0
2	C1-O2-C3-C4 -82°; C8-C9-O10-H25 -50°; C11-C12-O13-H29 -166°; S14-C15-C16-N17 117°; C16-N17-O18-H32 179°	0.6
3	C1-O2-C3-C4 71°; C8-C9-O10-H25 -67°; C11-C12-O13-H29 -160°; S14-C15-C16-N17 -117°; C16-N17-O18-H32 -179°	0.7
4	C1-O2-C3-C4 -91°; C8-C9-O10-H25 -57°; C11-C12-O13-H29 78°; S14-C15-C16-N17 120°; C16-N17-O18-H32 179°	2.0
5	C1-O2-C3-C4 68°; C8-C9-O10-H25 -67°; C11-C12-O13-H29 -62°; S14-C15-C16-N17 120°; C16-N17-O18-H32 179°	3.5